Heats of reaction, computed (gas phase, 298.15 K, machine-learned potential, ±2 kJ/mol):

reaction,heat of reaction (kJ/mol)
C#CCC1(Cl)C=N1 + hydrogen chloride (Cl) ⇌ C#CCC1C=N1 + chlorine (ClCl),129